# Conformers (computed, gas phase, atoms numbered as in the SMILES, hydrogens last, ±0.1 kcal/mol)

## C=C(C)[C@@H]1CC[C@H]([C@@H]2CO2)C1=O

conformer	shape	ΔE (kcal/mol)
1	C1-C2-C4-C5 -117°; C6-C7-C8-C9 41°	0.00
2	C1-C2-C4-C5 9°; C6-C7-C8-C9 150°	0.20
3	C1-C2-C4-C5 12°; C6-C7-C8-C9 44°	0.41
4	C1-C2-C4-C5 -117°; C6-C7-C8-C9 152°	0.84
5	C1-C2-C4-C5 10°; C6-C7-C8-C9 153°	0.97

## C=C(C)[C@@H]1CC[C@H]([C@H]2CO2)C1=O

conformer	shape	ΔE (kcal/mol)
1	C1-C2-C4-C5 -115°; C6-C7-C8-C9 -147°	0.00
2	C1-C2-C4-C5 -117°; C6-C7-C8-C9 -19°	1.12
3	C1-C2-C4-C5 6°; C6-C7-C8-C9 -142°	1.23
4	C1-C2-C4-C5 8°; C6-C7-C8-C9 -19°	1.36
5	C1-C2-C4-C5 99°; C6-C7-C8-C9 -144°	1.43

## C=C(C)[C@@H]1CC[C@H](CC#N)C1=O

conformer	shape	ΔE (kcal/mol)
1	C1-C2-C4-C5 9°; C6-C7-C8-C9 65°	0.00
2	C1-C2-C4-C5 9°; C6-C7-C8-C9 -52°	0.35
3	C1-C2-C4-C5 -118°; C6-C7-C8-C9 -51°	0.57
4	C1-C2-C4-C5 -125°; C6-C7-C8-C9 64°	0.98
5	C1-C2-C4-C5 9°; C6-C7-C8-C9 66°	1.18

## C=C(C)[C@@H]1CC[C@@H](CCO)C1=O

conformer	shape	ΔE (kcal/mol)
1	C1-C2-C4-C5 -118°; C6-C7-C8-C9 -167°; C7-C8-C9-O10 -80°; C8-C9-O10-H28 52°; hydrogen bond O10-H···O12 1.87 Å	0.00
2	C1-C2-C4-C5 -117°; C6-C7-C8-C9 169°; C7-C8-C9-O10 46°; C8-C9-O10-H28 -82°; hydrogen bond O10-H···O12 2.10 Å	0.67
3	C1-C2-C4-C5 10°; C6-C7-C8-C9 166°; C7-C8-C9-O10 47°; C8-C9-O10-H28 -80°; hydrogen bond O10-H···O12 2.12 Å	0.79
4	C1-C2-C4-C5 114°; C6-C7-C8-C9 -166°; C7-C8-C9-O10 -80°; C8-C9-O10-H28 46°; hydrogen bond O10-H···O12 1.86 Å	1.04
5	C1-C2-C4-C5 -114°; C6-C7-C8-C9 -67°; C7-C8-C9-O10 -58°; C8-C9-O10-H28 -64°	1.43

## C=C(C)[C@@H]1CC[C@H](CCO)C1=O

conformer	shape	ΔE (kcal/mol)
1	C1-C2-C4-C5 -118°; C6-C7-C8-C9 177°; C7-C8-C9-O10 77°; C8-C9-O10-H28 -70°; hydrogen bond O10-H···O12 1.95 Å	0.00
2	C1-C2-C4-C5 107°; C6-C7-C8-C9 169°; C7-C8-C9-O10 79°; C8-C9-O10-H28 -57°; hydrogen bond O10-H···O12 1.87 Å	0.25
3	C1-C2-C4-C5 16°; C6-C7-C8-C9 -51°; C7-C8-C9-O10 -53°; C8-C9-O10-H28 -52°	0.58
4	C1-C2-C4-C5 11°; C6-C7-C8-C9 -49°; C7-C8-C9-O10 -51°; C8-C9-O10-H28 -48°	0.65
5	C1-C2-C4-C5 104°; C6-C7-C8-C9 174°; C7-C8-C9-O10 73°; C8-C9-O10-H28 -69°; hydrogen bond O10-H···O12 2.00 Å	1.12

## C=C(C)[C@@H]1CC[C@@H](O)C1=O

conformer	shape	ΔE (kcal/mol)
1	C1-C2-C4-C5 5°; C6-C7-O8-H22 140°; hydrogen bond O8-H···O10 2.23 Å	0.00
2	C1-C2-C4-C5 8°; C6-C7-O8-H22 168°	1.80
3	C1-C2-C4-C5 108°; C6-C7-O8-H22 162°	2.70
4	C1-C2-C4-C5 -124°; C6-C7-O8-H22 42°	6.34